# Geometry and vibrations, computed (gas phase, Å, at the energy minimum)

## C/N=C(\Cl)CS(C)(=O)=O, C4H8ClNO2S

Frequencies (harmonic, cm-1): 36, 68, 74, 107, 183, 228, 237, 249, 298, 350, 377, 455, 497, 551, 568, 686, 716, 784, 892, 976, 981, 1031, 1097, 1107, 1175, 1191, 1205, 1278, 1355, 1387, 1438, 1442, 1457, 1465, 1490, 1510, 1725, 3037, 3064, 3091, 3107, 3154, 3161, 3171, 3182
Zero-point energy: 79.5 kcal/mol
Entropy at 298.15 K (vibrations below 60 cm^-1 counted as 60): 430.9 J/(mol K)
Rotational constants (GHz): 2.061, 0.790, 0.669

17
C4H8ClNO2S
H 0.1594 -0.2909 -3.3929
H 1.7032 0.5578 1.6304
C 1.0310 -0.0118 0.9928
C 0.9293 0.5661 -0.3842
O -1.1412 1.3028 1.6331
C 0.4280 0.4793 -2.6779
N 0.5472 -0.1217 -1.3619
S -0.5372 0.0249 1.8608
H -2.4883 -1.1388 1.4802
H 1.3485 -1.0508 0.9456
H -1.5344 -0.9715 -0.0271
O -0.2716 -0.4287 3.1926
Cl 1.3574 2.2646 -0.4876
C -1.4985 -1.2005 1.0337
H -1.0574 -2.1764 1.2133
H -0.3422 1.2511 -2.6719
H 1.3668 0.9445 -2.9789

## O=C(O[C@@]1(Br)CC[C@@H](/C=N/O)C1)c1ccccc1NO, C13H15BrN2O4

Frequencies (harmonic, cm-1): 17, 23, 33, 62, 90, 95, 112, 120, 137, 154, 183, 198, 204, 240, 284, 299, 311, 330, 344, 367, 392, 402, 414, 440, 466, 520, 532, 556, 585, 601, 639, 675, 697, 714, 752, 770, 796, 808, 858, 873, 881, 892, 911, 944, 960, 978, 984, 1002, 1013, 1023, 1042, 1058, 1070, 1090, 1132, 1139, 1163, 1179, 1195, 1208, 1229, 1259, 1264, 1281, 1286, 1303, 1315, 1332, 1338, 1350, 1357, 1393, 1401, 1443, 1457, 1483, 1494, 1495, 1510, 1531, 1627, 1657, 1703, 1759, 3046, 3054, 3068, 3071, 3111, 3120, 3141, 3172, 3188, 3208, 3227, 3235, 3544, 3817, 3845
Zero-point energy: 171.7 kcal/mol
Entropy at 298.15 K (vibrations below 60 cm^-1 counted as 60): 598.9 J/(mol K)
Rotational constants (GHz): 0.445, 0.139, 0.120

35
C13H15BrN2O4
O -0.2233 0.0902 0.4712
H -5.5298 -0.8543 -2.3707
H -4.9149 1.7869 -2.3498
C 0.6412 -0.9123 0.9465
C -2.3678 3.3311 -0.7206
H 2.7740 -1.8277 2.6499
C -1.6665 2.2099 -0.3216
H -0.7509 2.3119 0.2396
H -3.1510 -1.2245 -1.6636
C -4.0114 1.9075 -1.7751
C 2.4933 -2.4099 0.5844
H 5.0983 -1.6639 1.6382
N 4.6031 0.2968 1.3296
C 4.3076 -0.9215 1.5460
H 3.2859 -2.5406 -0.1505
Br -0.2696 -1.9280 2.3752
C -1.3150 -0.2560 -0.2571
H 2.3103 -3.3769 1.0473
N -3.8512 -0.4984 -1.5961
C -3.5398 3.1681 -1.4577
C -2.1143 0.9208 -0.6396
H 0.5165 -2.6584 -0.3662
O 5.9950 0.4580 1.2423
C 1.8636 -0.2339 1.5323
C 1.2138 -1.8813 -0.0791
C 2.8864 -1.3608 1.6698
C -3.3167 0.7632 -1.3638
O -4.6955 -0.5438 -2.7306
H 2.2040 0.4959 0.7959
H -4.0952 4.0352 -1.7874
H 1.4521 -1.2865 -0.9644
H 6.0850 1.4002 1.0856
O -1.5625 -1.4023 -0.5530
H -2.0081 4.3174 -0.4688
H 1.6535 0.2878 2.4616

## O=C(O[C@@]1(Br)CC[C@@H](/C=N\O)C1)c1ccccc1NO, C13H15BrN2O4

Frequencies (harmonic, cm-1): 22, 28, 32, 63, 80, 103, 122, 122, 132, 158, 206, 219, 233, 271, 279, 311, 326, 343, 353, 373, 392, 420, 434, 445, 462, 532, 545, 555, 605, 647, 679, 701, 716, 742, 771, 774, 810, 843, 867, 876, 878, 882, 889, 902, 931, 954, 982, 999, 1003, 1008, 1028, 1044, 1070, 1070, 1103, 1122, 1163, 1180, 1192, 1206, 1229, 1252, 1263, 1270, 1291, 1303, 1322, 1332, 1339, 1347, 1356, 1360, 1392, 1402, 1457, 1483, 1494, 1498, 1512, 1531, 1626, 1656, 1700, 1756, 3057, 3078, 3083, 3092, 3119, 3153, 3169, 3173, 3188, 3208, 3224, 3235, 3541, 3816, 3844
Zero-point energy: 172.1 kcal/mol
Entropy at 298.15 K (vibrations below 60 cm^-1 counted as 60): 591.1 J/(mol K)
Rotational constants (GHz): 0.341, 0.197, 0.145

35
C13H15BrN2O4
H 3.0691 -1.7641 -0.7615
C -2.5757 0.6030 1.0617
H 5.5349 -1.5799 -0.3415
H -3.3164 -0.0319 -2.1804
H 4.8861 0.3278 1.4725
H 1.5923 2.9753 2.2075
H -4.0628 -0.4195 -0.0118
C 3.8759 0.6440 1.2700
C 0.9441 -0.4456 -0.8464
H -4.5126 2.8275 0.7735
N 3.7243 -1.0704 -0.4271
H -2.9934 -2.5004 0.3148
H 0.2449 1.7271 0.5617
C 3.1280 -0.0612 0.3184
H -2.4114 1.2982 -1.4492
C 2.0165 2.1300 1.6870
C -1.2936 -0.5403 -1.7448
H 3.9243 2.2471 2.6704
H -0.7414 -2.5979 -1.2475
C -1.6127 -1.9551 -1.2867
O 1.2776 -1.4482 -1.4359
O -0.2970 0.0903 -0.9517
C -2.9784 -0.3258 -0.0429
C -2.2875 -1.7103 0.0693
H -1.7446 0.3537 1.7111
O -4.1832 1.9867 0.4491
C 1.2630 1.4316 0.7636
O 4.7901 -1.7075 0.2513
C 3.3248 1.7198 1.9413
C 1.7917 0.3287 0.0779
H -1.5367 -1.6909 0.8601
H -2.3207 -2.3705 -2.0032
Br -0.8283 -0.4168 -3.6322
C -2.5668 0.2233 -1.4342
N -3.1243 1.7222 1.3359

## O=C(O[C@@]1(Br)CC[C@H](/C=N\O)C1)c1ccccc1NO, C13H15BrN2O4

Frequencies (harmonic, cm-1): 18, 21, 35, 49, 70, 94, 120, 131, 145, 156, 180, 215, 245, 277, 286, 297, 319, 326, 344, 384, 394, 416, 424, 442, 522, 532, 548, 564, 592, 619, 643, 685, 713, 730, 756, 770, 808, 823, 858, 868, 880, 881, 892, 905, 926, 953, 978, 1002, 1007, 1038, 1043, 1066, 1070, 1076, 1112, 1141, 1164, 1179, 1194, 1202, 1232, 1259, 1265, 1284, 1293, 1308, 1317, 1332, 1334, 1349, 1356, 1365, 1394, 1402, 1457, 1483, 1495, 1495, 1509, 1531, 1627, 1657, 1704, 1760, 3042, 3055, 3079, 3082, 3130, 3139, 3155, 3174, 3189, 3209, 3228, 3235, 3543, 3817, 3847
Zero-point energy: 171.9 kcal/mol
Entropy at 298.15 K (vibrations below 60 cm^-1 counted as 60): 593.7 J/(mol K)
Rotational constants (GHz): 0.577, 0.129, 0.126

35
C13H15BrN2O4
O -1.2829 -1.0790 0.3836
H 3.4600 -0.5303 1.7405
H -5.0041 3.5897 -0.9805
C -1.1605 -0.0308 -0.2073
O -5.0663 -0.5674 1.2397
C 2.3870 0.3796 -0.9690
H 2.3108 1.3458 -0.4634
H -2.6844 4.0653 -1.7354
H -0.9299 2.3643 -1.3780
H 6.2943 -2.2948 1.7791
C 1.5008 -0.8792 0.8751
C 3.0330 -1.0632 0.8919
C -4.5454 1.6400 -0.2581
H 0.9507 -1.7672 1.1658
N 4.6022 -2.9223 1.3227
C -2.9263 3.1226 -1.2681
O 5.4848 -1.8446 1.5294
C 3.4384 -2.4989 1.0171
H -3.1591 -1.0574 0.9101
H -5.6644 -1.1727 0.7947
N -3.9125 -0.5926 0.4215
H 2.4165 0.5498 -2.0420
C -4.2271 2.8501 -0.8465
C 1.1704 -0.4200 -0.5413
C -1.9456 2.1698 -1.0716
C 3.5628 -0.4234 -0.4252
H 2.7182 -3.2861 0.8288
C -2.2369 0.9400 -0.4662
H 4.4408 0.1897 -0.2436
H -5.5513 1.4357 0.0701
C -3.5632 0.6594 -0.0695
H 3.8439 -1.2030 -1.1311
H 1.2058 -0.0706 1.5469
O 0.0331 0.3937 -0.6958
Br 1.0067 -1.9920 -1.7246

## O=C(O)CCC(=O)NCCCO, C7H13NO4

Frequencies (harmonic, cm-1): 12, 42, 47, 56, 69, 106, 166, 204, 254, 268, 301, 325, 351, 422, 499, 506, 513, 568, 620, 641, 656, 708, 829, 840, 854, 913, 952, 981, 991, 1020, 1066, 1110, 1127, 1154, 1163, 1202, 1215, 1249, 1263, 1276, 1309, 1320, 1324, 1381, 1401, 1418, 1430, 1458, 1458, 1469, 1476, 1505, 1528, 1569, 1740, 1814, 3008, 3029, 3043, 3058, 3060, 3072, 3099, 3108, 3125, 3127, 3628, 3776, 3861
Zero-point energy: 131.7 kcal/mol
Entropy at 298.15 K (vibrations below 60 cm^-1 counted as 60): 487.0 J/(mol K)
Rotational constants (GHz): 1.550, 0.461, 0.421

25
C7H13NO4
H 0.3659 0.5032 -1.2239
O -1.1700 -1.9119 0.0770
C -3.0378 0.1244 0.5525
H 3.9276 1.0518 -0.0625
H 1.8468 -1.5342 -1.7433
C 1.4232 -1.2556 -0.7748
H -1.6687 1.1903 -0.7309
O 2.2195 1.5366 -1.1378
C -2.3752 0.5554 1.8297
H 1.1050 -2.1661 -0.2731
H -2.6946 0.7132 3.6597
H -3.9079 0.7620 0.3946
H 3.6966 0.1471 -1.5697
H 3.2261 -1.2385 0.3841
N 0.2281 -0.4603 -0.9708
C -0.9642 -0.8299 -0.4525
O -1.2535 0.9815 1.9298
C 3.1827 0.5750 -0.7033
C -2.0792 0.1873 -0.6199
O -3.1981 0.4230 2.8891
C 2.4699 -0.5223 0.0562
H 1.9957 -0.1098 0.9479
H -3.3999 -0.8927 0.6935
H -2.6136 -0.0610 -1.5380
H 2.6758 2.2313 -1.6136

## C#CC(=O)C(=O)C(F)F, C5H2F2O2

Frequencies (harmonic, cm-1): 34, 64, 111, 170, 210, 256, 307, 384, 483, 497, 576, 658, 670, 717, 763, 882, 952, 1124, 1191, 1263, 1378, 1422, 1722, 1807, 2160, 3126, 3454
Zero-point energy: 37.7 kcal/mol
Entropy at 298.15 K (vibrations below 60 cm^-1 counted as 60): 392.1 J/(mol K)
Rotational constants (GHz): 3.290, 1.062, 0.890

11
C5H2F2O2
C -0.3431 0.6655 0.3714
F 0.1163 -0.1096 -2.4530
F 1.9934 -1.1045 -1.9245
H 1.6571 0.8326 -1.6098
C 0.5510 -0.4405 -0.1935
C -1.9038 -0.0314 2.3930
C 1.1478 -0.1274 -1.5715
O 0.7826 -1.4520 0.4071
C -1.1893 0.3010 1.4805
O -0.2754 1.7793 -0.0987
H -2.5366 -0.3131 3.1990